Conformers (calculated, isolated molecules, atoms numbered as in the SMILES, hydrogens last, machine-learned potential, ±0.4 kJ/mol)

CCN1CCC(c2ccccc2)CC1

conformer	shape	energy above the lowest (kJ/mol)
1	C1-C2-N3-C4 169°; C5-C6-C7-C8 -62°; C2 on N3 equatorial; C7 on C6 equatorial	0.0
2	C1-C2-N3-C4 173°; C5-C6-C7-C8 -117°	25.7
3	C1-C2-N3-C4 -58°; C5-C6-C7-C8 -118°	31.5

CC(C)[C@H]1Cc2nnn(C(=O)NC#N)c2NC[C@H]1B(O)O

conformer	shape	energy above the lowest (kJ/mol)
1	C1-C2-C4-C5 53°; N8-N9-C10-O11 180°; N9-C10-N12-C13 180°; C17-C18-B19-O20 175°; C18-B19-O20-H37 177°; hydrogen bond N16-H···O11 2.06 Å	0.0
2	C1-C2-C4-C5 57°; N8-N9-C10-O11 178°; N9-C10-N12-C13 180°; C17-C18-B19-O20 -114°; C18-B19-O20-H37 179°; hydrogen bond N16-H···O11 2.17 Å	15.3
3	C1-C2-C4-C5 67°; N8-N9-C10-O11 178°; N9-C10-N12-C13 179°; C17-C18-B19-O20 88°; C18-B19-O20-H37 -177°; hydrogen bond N16-H···O11 2.17 Å	15.8
4	C1-C2-C4-C5 -77°; N8-N9-C10-O11 -177°; N9-C10-N12-C13 -179°; C17-C18-B19-O20 -156°; C18-B19-O20-H37 -2°; hydrogen bond N16-H···O11 2.16 Å	16.2
5	C1-C2-C4-C5 54°; N8-N9-C10-O11 -177°; N9-C10-N12-C13 -179°; C17-C18-B19-O20 8°; C18-B19-O20-H37 -178°; hydrogen bond N16-H···O11 2.16 Å	18.3

CC(C)[C@H]1Cc2nnn(C(=O)NC#N)c2NC[C@@H]1B(O)O

conformer	shape	energy above the lowest (kJ/mol)
1	C1-C2-C4-C5 -50°; N8-N9-C10-O11 176°; N9-C10-N12-C13 179°; C17-C18-B19-O20 -42°; C18-B19-O20-H37 2°; hydrogen bond N16-H···O11 2.16 Å	0.0
2	C1-C2-C4-C5 -73°; N8-N9-C10-O11 -174°; N9-C10-N12-C13 -178°; C17-C18-B19-O20 -155°; C18-B19-O20-H37 -177°; hydrogen bond N16-H···O11 2.18 Å	18.9
3	C1-C2-C4-C5 43°; N8-N9-C10-O11 -177°; N9-C10-N12-C13 -179°; C17-C18-B19-O20 148°; C18-B19-O20-H37 175°; hydrogen bond N16-H···O11 2.18 Å	19.6
4	C1-C2-C4-C5 46°; N8-N9-C10-O11 -176°; N9-C10-N12-C13 -179°; C17-C18-B19-O20 25°; C18-B19-O20-H37 175°; hydrogen bond N16-H···O11 2.17 Å	19.7